Reaction enthalpies from bond strengths, computed (gas phase, 298.15 K, bond dissociation enthalpies in kcal/mol, machine-learned potential, ±0.5 kcal/mol)

[SiH3]C(Br)CBr + ClCl -> Cl + [SiH3]C(Cl)(Br)CBr; broken H-C in [SiH3]C(Br)CBr 92.3, Cl-Cl in ClCl 57.8; formed H-Cl in Cl 103.0, C-Cl in [SiH3]C(Cl)(Br)CBr 72.5; ΔH 150.1 - 175.5 = -25.4 kcal/mol

CCOc1cn[nH]n1 + ClCl -> Cl + CCOc1n[nH]nc1Cl; broken H-C in CCOc1cn[nH]n1 120.9, Cl-Cl in ClCl 57.8; formed H-Cl in Cl 103.0, C-Cl in CCOc1n[nH]nc1Cl 101.1; ΔH 178.7 - 204.1 = -25.4 kcal/mol

CC1CCC(=O)O1 + BrBr -> CBr + O=C1CCC(Br)O1; broken C-C in CC1CCC(=O)O1 90.0, Br-Br in BrBr 46.0; formed C-Br in CBr 70.2, C-Br in O=C1CCC(Br)O1 68.8; ΔH 136.0 - 139.0 = -3.0 kcal/mol

CC(C)NC(=S)NCN + N -> NCN + CC(C)NC(N)=S; broken C-N in CC(C)NC(=S)NCN 77.3, N-H in N 107.2; formed C-N in NCN 81.9, N-H in CC(C)NC(N)=S 96.3; ΔH 184.5 - 178.2 = 6.3 kcal/mol

CCC(O)COOC + CCl -> COOCC(C)O + CCCl; broken C-C in CCC(O)COOC 86.1, C-Cl in CCl 83.6; formed C-C in COOCC(C)O 87.2, C-Cl in CCCl 84.7; ΔH 169.7 - 171.9 = -2.2 kcal/mol

CC(=O)c1ncsn1 + [H][H] -> C + O=Cc1ncsn1; broken C-C in CC(=O)c1ncsn1 88.4, H-H in [H][H] 104.1; formed C-H in C 104.7, C-H in O=Cc1ncsn1 92.8; ΔH 192.5 - 197.5 = -5.0 kcal/mol

C=CCC=NCC#N + ClCl -> C=CCCl + N#CCN=CCl; broken C-C in C=CCC=NCC#N 77.1, Cl-Cl in ClCl 57.8; formed C-Cl in C=CCCl 69.4, C-Cl in N#CCN=CCl 87.2; ΔH 134.9 - 156.6 = -21.7 kcal/mol